Electron affinities of radicals, computed (gas phase, 298.15 K, ±0.5 kcal/mol)

radical: anion | electron affinity (kcal/mol)
[NH]C(=O)C=CC(O)F: [NH-]C(=O)C=CC(O)F | 86.4
NC(=O)C=CC([O])F: NC(=O)C=CC([O-])F | 73.8
[NH]C(O)C=CC(F)(F)F: [NH-]C(O)C=CC(F)(F)F | 46.1
NC([O])C=CC(F)(F)F: NC([O-])C=CC(F)(F)F | 63.4
[O]C(=O)C=CC(O)Br: O=C([O-])C=CC(O)Br | 88.0
O=CC=C[C](O)C(=O)O: O=CC=C[C-](O)C(=O)O | 62.3
[O]C(=O)C(O)C=CC=O: O=CC=CC(O)C(=O)[O-] | 105.5
[O]C(C=CC=O)C(F)F: O=CC=CC([O-])C(F)F | 72.6
[O]C(C=CC=O)CF: O=CC=CC([O-])CF | 68.4
[O]C(O)C=CC=O: O=CC=CC([O-])O | 71.7
[O]C(C=CCF)CCl: [O-]C(C=CCF)CCl | 64.9
[O]C([SiH3])C=CBr: [O-]C([SiH3])C=CBr | 53.9
[O]CC(O)C=CF: [O-]CC(O)C=CF | 61.6
[O]C(C=CF)CO: [O-]C(C=CF)CO | 64.1